Conformers, calculated (gas phase, atoms numbered as in the SMILES, hydrogens last, machine-learned potential, ±0.4 kJ/mol):

CC(=O)c1ccc(N)cc1C(=O)Nc1cccc2cccnc12

conformer: shape | ΔE (kJ/mol)
1: C1-C2-C4-C5 143°; C6-C7-N8-H29 -158°; C9-C10-C11-O12 -47°; C10-C11-N13-C14 173°; C11-N13-C14-C15 10° | 0.0
2: C1-C2-C4-C5 -151°; C6-C7-N8-H29 24°; C9-C10-C11-O12 -124°; C10-C11-N13-C14 -179°; C11-N13-C14-C15 3° | 2.2
3: C1-C2-C4-C5 -22°; C6-C7-N8-H29 -25°; C9-C10-C11-O12 -53°; C10-C11-N13-C14 172°; C11-N13-C14-C15 14°; hydrogen bond N13-H···N22 2.12 Å | 3.5
4: C1-C2-C4-C5 -18°; C6-C7-N8-H29 24°; C9-C10-C11-O12 101°; C10-C11-N13-C14 -178°; C11-N13-C14-C15 -3° | 4.0
5: C1-C2-C4-C5 -53°; C6-C7-N8-H29 26°; C9-C10-C11-O12 129°; C10-C11-N13-C14 175°; C11-N13-C14-C15 4° | 6.3

CC(=O)c1ccc(/N=N/c2cccc(C(C)=O)n2)c(N)c1

1: C1-C2-C4-C5 0°; C6-C7-N8-N9 -2°; N8-N9-C10-C11 26°; C13-C14-C15-C16 179°; C7-C19-N20-H33 19° | 0.0
2: C1-C2-C4-C5 2°; C6-C7-N8-N9 -6°; N8-N9-C10-C11 -168°; C13-C14-C15-C16 180°; C7-C19-N20-H33 16° | 1.0
3: C1-C2-C4-C5 -180°; C6-C7-N8-N9 0°; N8-N9-C10-C11 -27°; C13-C14-C15-C16 -180°; C7-C19-N20-H33 -154° | 2.6

CC(=O)c1ccc(NN(/C=N/O)B(O)O)s1

1: C1-C2-C4-C5 1°; C6-C7-N8-N9 159°; C7-N8-N9-C10 -78°; N8-N9-C10-N11 -2°; C10-N11-O12-H24 -176° | 0.0
2: C1-C2-C4-C5 180°; C6-C7-N8-N9 -22°; C7-N8-N9-C10 -79°; N8-N9-C10-N11 -2°; C10-N11-O12-H24 -176° | 6.1
3: C1-C2-C4-C5 0°; C6-C7-N8-N9 -18°; C7-N8-N9-C10 -81°; N8-N9-C10-N11 -2°; C10-N11-O12-H24 -178° | 27.1
4: C1-C2-C4-C5 0°; C6-C7-N8-N9 -23°; C7-N8-N9-C10 95°; N8-N9-C10-N11 -5°; C10-N11-O12-H24 -180° | 33.6

CC(=O)c1ccc(NN)c2nncnc12

1: C1-C2-C4-C5 -169°; C6-C7-N8-N9 -9°; C7-N8-N9-H22 -50° | 0.0
2: C1-C2-C4-C5 -170°; C6-C7-N8-N9 -14°; C7-N8-N9-H22 -105° | 0.3
3: C1-C2-C4-C5 -170°; C6-C7-N8-N9 13°; C7-N8-N9-H22 -133° | 0.5

CC(=O)c1ccc(NO)cc1S(C)(=O)=O

1: C1-C2-C4-C5 -67°; C6-C7-N8-O9 26°; C7-N8-O9-H22 -124°; C10-C11-S12-C13 -104° | 0.0
2: C1-C2-C4-C5 -70°; C6-C7-N8-O9 -156°; C7-N8-O9-H22 -121°; C10-C11-S12-C13 -103° | 1.3
3: C1-C2-C4-C5 -70°; C6-C7-N8-O9 158°; C7-N8-O9-H22 121°; C10-C11-S12-C13 -103° | 2.4

CC(=O)c1ccc(NO)nc1B(O)O

1: C1-C2-C4-C5 7°; C6-C7-N8-O9 27°; C7-N8-O9-H21 -124°; N10-C11-B12-O13 176°; C11-B12-O13-H22 0°; hydrogen bond O13-H···O3 1.68 Å; hydrogen bond O14-H···N10 2.04 Å | 0.0
2: C1-C2-C4-C5 -7°; C6-C7-N8-O9 29°; C7-N8-O9-H21 -124°; N10-C11-B12-O13 -77°; C11-B12-O13-H22 -8° | 12.6
3: C1-C2-C4-C5 1°; C6-C7-N8-O9 29°; C7-N8-O9-H21 -124°; N10-C11-B12-O13 84°; C11-B12-O13-H22 -178° | 23.5
4: C1-C2-C4-C5 -179°; C6-C7-N8-O9 -27°; C7-N8-O9-H21 -60°; N10-C11-B12-O13 89°; C11-B12-O13-H22 -174° | 47.5